Reaction thermochemistry, calculated (gas phase, 298.15 K, ±3 kJ/mol)

| reaction | ΔH (kJ/mol) | ΔG (kJ/mol) |
| --- | --- | --- |
| C[Si](C)(C)n1ccc(=O)cc1 + ClCl (chlorine) = C[Si](C)(CCl)n1ccc(=O)cc1 + Cl (hydrogen chloride) | -101.8 | -99.5 |